**Geometry and vibrations, calculated (isolated molecules, Å, at the energy minimum)**

**CN[C@@H]1CC[C@@H]2CCC[C@@H]21, C9H17N**

Vibrational wavenumbers, cm⁻¹: 78, 110, 169, 192, 220, 267, 297, 375, 423, 494, 532, 574, 595, 683, 773, 805, 820, 874, 905, 914, 935, 940, 968, 1002, 1019, 1035, 1036, 1062, 1089, 1108, 1128, 1147, 1195, 1203, 1206, 1226, 1229, 1257, 1276, 1308, 1310, 1320, 1331, 1339, 1345, 1350, 1364, 1383, 1396, 1460, 1484, 1492, 1494, 1498, 1502, 1507, 1516, 1525, 2908, 2963, 3024, 3033, 3038, 3040, 3052, 3054, 3070, 3077, 3087, 3092, 3094, 3097, 3106, 3123, 3522
Zero-point energy: 157.9 kcal/mol
Entropy at 298.15 K (vibrations below 60 cm^-1 counted as 60): 394.1 J/(mol K)
Rotational constants (GHz): 2.080, 1.132, 0.840

27
CN[C@@H]1CC[C@@H]2CCC[C@@H]21 C9H17N
C 0.11 -1.95 0.93
H -0.75 -0.20 1.88
H 2.82 1.70 0.75
H 1.78 -0.21 1.89
C 1.11 -1.17 0.07
H -0.26 -2.82 0.39
H -1.60 -1.07 -0.90
C -1.18 -0.31 -0.22
H -2.86 0.67 0.30
C 2.32 0.93 0.15
C -2.32 1.37 -1.52
H 3.10 -0.96 0.99
H 0.37 -0.15 -1.74
C 2.17 -0.40 0.88
C 0.87 1.27 -0.19
H -3.02 2.20 -1.45
H -1.95 -1.44 1.50
C -1.03 -0.97 1.15
H 0.35 1.62 0.70
H 0.56 -2.31 1.86
N -2.00 0.88 -0.19
C 0.28 -0.06 -0.66
H 2.90 0.79 -0.76
H -2.76 0.60 -2.18
H -1.42 1.74 -2.00
H 0.78 2.06 -0.94
H 1.61 -1.82 -0.65

**CN[C@@H]1CC[C@@H]2CCC[C@H]2C1, C10H19N**

Vibrational wavenumbers, cm⁻¹: 57, 75, 110, 148, 214, 250, 278, 314, 342, 381, 420, 488, 498, 539, 624, 676, 768, 790, 814, 841, 860, 895, 915, 933, 941, 974, 994, 1022, 1042, 1071, 1100, 1102, 1121, 1135, 1140, 1149, 1154, 1199, 1216, 1222, 1244, 1268, 1272, 1292, 1315, 1325, 1326, 1339, 1345, 1360, 1380, 1383, 1393, 1410, 1414, 1460, 1479, 1486, 1491, 1494, 1500, 1504, 1509, 1520, 1528, 2924, 2963, 2964, 3013, 3019, 3023, 3031, 3034, 3038, 3059, 3062, 3070, 3078, 3082, 3084, 3092, 3111, 3123, 3520
Zero-point energy: 176.0 kcal/mol
Entropy at 298.15 K (vibrations below 60 cm^-1 counted as 60): 422.5 J/(mol K)
Rotational constants (GHz): 1.903, 0.777, 0.650

30
CN[C@@H]1CC[C@@H]2CCC[C@H]2C1 C10H19N
H 1.85 -3.05 2.14
H 1.15 -0.25 -2.80
H 2.48 -2.02 0.86
H -1.09 -0.48 -3.55
C -1.61 0.39 0.85
C -1.95 0.39 -1.74
H -0.41 1.83 1.91
H -0.92 1.84 -0.56
C 0.82 0.11 1.60
H 0.20 -1.52 2.62
H -0.87 0.45 2.89
H -2.54 0.91 1.08
H -2.79 1.06 -1.89
H -2.36 -0.61 -1.60
C -0.96 0.40 -2.93
H 2.70 -1.54 2.55
C 1.29 0.45 0.17
H 1.55 0.52 2.30
N 0.72 -1.34 1.77
C 2.00 -2.01 1.84
C 0.22 0.07 -0.84
H 0.88 1.43 -2.36
C -1.10 0.76 -0.53
H 1.47 1.53 0.12
H 2.24 -0.04 -0.04
C 0.46 0.43 -2.30
H 0.05 -1.01 -0.76
H -1.81 -0.68 0.88
H -1.12 1.26 -3.57
C -0.54 0.74 1.89

**CN[C@@H]1CC[C@H]2CCC[C@H]2C1, C10H19N**

Vibrational wavenumbers, cm⁻¹: 58, 78, 110, 168, 209, 224, 272, 313, 324, 345, 416, 475, 514, 593, 641, 685, 779, 784, 800, 823, 858, 898, 907, 926, 947, 995, 1003, 1030, 1047, 1064, 1069, 1080, 1106, 1122, 1138, 1168, 1185, 1198, 1220, 1234, 1246, 1257, 1281, 1294, 1309, 1318, 1331, 1338, 1343, 1349, 1366, 1386, 1397, 1406, 1416, 1460, 1486, 1490, 1494, 1494, 1502, 1506, 1508, 1524, 1528, 2915, 2963, 3007, 3015, 3020, 3026, 3033, 3046, 3053, 3058, 3066, 3070, 3079, 3082, 3086, 3093, 3113, 3126, 3516
Zero-point energy: 176.1 kcal/mol
Entropy at 298.15 K (vibrations below 60 cm^-1 counted as 60): 422.9 J/(mol K)
Rotational constants (GHz): 2.419, 0.666, 0.607

30
CN[C@@H]1CC[C@H]2CCC[C@H]2C1 C10H19N
H 1.68 0.73 1.74
H 2.16 3.32 -0.08
H -0.74 0.22 2.23
H -0.47 1.97 0.01
C -3.20 -2.02 0.11
H 2.79 1.19 -1.80
C 0.94 0.61 0.94
C -0.31 -1.41 -0.77
H -0.99 -1.77 -1.55
C 1.58 2.49 -0.49
H 1.13 2.85 -1.42
C 2.49 1.27 -0.76
C 0.50 2.02 0.50
H 0.13 0.44 -1.76
H 1.22 -0.86 -2.19
H -1.66 0.07 -0.05
N -2.04 -1.75 0.95
H -3.92 -2.62 0.67
H 0.39 2.68 1.35
C -1.11 -0.79 0.37
H -2.90 -2.60 -0.76
C 1.67 0.06 -0.29
H -3.71 -1.11 -0.24
H 2.31 -0.78 -0.02
H 0.28 -1.19 1.92
H 3.40 1.34 -0.16
H -2.36 -1.39 1.84
C 0.68 -0.41 -1.35
H 0.21 -2.29 -0.38
C -0.17 -0.30 1.46

**CN[C@@H]1CC[C@@H]2CCCC[C@@]21S(=O)(=O)[C@@]12CCC[C@@H]1CNCN2, C17H31N3O2S**

Vibrational wavenumbers, cm⁻¹: 27, 54, 74, 91, 102, 115, 133, 146, 165, 180, 189, 195, 210, 218, 252, 264, 277, 290, 307, 310, 321, 344, 370, 379, 395, 417, 422, 467, 482, 491, 503, 521, 570, 586, 597, 618, 644, 674, 687, 714, 732, 785, 819, 832, 842, 847, 866, 872, 880, 910, 924, 933, 939, 951, 957, 964, 983, 988, 1015, 1017, 1025, 1038, 1050, 1062, 1067, 1069, 1079, 1084, 1100, 1107, 1126, 1137, 1142, 1150, 1163, 1166, 1184, 1189, 1201, 1205, 1211, 1229, 1249, 1251, 1261, 1270, 1293, 1297, 1301, 1306, 1316, 1319, 1321, 1336, 1336, 1343, 1349, 1358, 1360, 1371, 1373, 1376, 1379, 1391, 1394, 1402, 1411, 1430, 1460, 1477, 1486, 1490, 1491, 1493, 1496, 1498, 1502, 1503, 1507, 1512, 1514, 1518, 1523, 1529, 1563, 2951, 2960, 3020, 3022, 3032, 3037, 3037, 3043, 3044, 3050, 3051, 3051, 3063, 3067, 3074, 3076, 3078, 3094, 3095, 3095, 3098, 3099, 3108, 3112, 3114, 3119, 3124, 3129, 3450, 3521, 3540
Zero-point energy: 305.0 kcal/mol
Entropy at 298.15 K (vibrations below 60 cm^-1 counted as 60): 618.2 J/(mol K)
Rotational constants (GHz): 0.398, 0.228, 0.186

54
CN[C@@H]1CC[C@@H]2CCCC[C@@]21S(=O)(=O)[C@@]12CCC[C@@H]1CNCN2 C17H31N3O2S
C 0.36 3.83 0.39
H 2.97 0.46 -0.10
H 1.47 0.07 -3.38
C 2.95 -1.03 -2.58
N 0.16 2.43 0.73
O -0.49 -0.04 -2.12
C 1.47 -0.79 -0.54
H 1.16 -2.13 -2.27
H 0.97 1.89 0.41
H -0.39 4.45 0.87
H -1.37 0.81 2.43
H -1.14 -2.16 1.75
C 2.64 -2.94 -0.91
C -0.95 0.00 1.83
H 0.31 4.02 -0.70
H 2.01 -0.75 1.57
H -2.14 2.81 1.67
C -3.08 -1.30 2.06
H -4.48 -0.99 0.44
H -3.53 -0.50 2.66
H -1.00 2.00 -0.99
H 1.91 -3.74 -0.76
C 3.03 -2.35 0.44
H 1.33 4.15 0.75
H 3.90 -0.84 -2.07
C -2.30 2.53 0.63
H 1.43 1.82 -2.11
H 3.93 -1.73 0.34
N 2.40 0.24 -3.02
C -1.02 1.87 0.10
H 1.00 -2.13 1.09
H 3.18 -1.65 -3.45
C -3.40 -1.08 0.58
S -0.34 -0.68 -0.83
H -2.53 3.44 0.08
O -0.81 -2.03 -0.69
H -4.19 1.77 -0.20
C -2.74 0.17 0.01
H 0.12 0.03 2.03
H -3.07 -1.95 0.02
H -2.81 0.15 -1.08
C 2.27 1.15 -1.90
H 3.24 -3.10 1.20
C -3.41 1.47 0.50
H 3.48 -3.36 -1.46
H -3.53 -2.23 2.39
H -1.36 -1.45 3.35
C 1.82 -1.48 0.78
C -1.58 -1.31 2.29
C 1.99 -1.78 -1.66
C -1.23 0.37 0.37
H 3.18 1.76 -1.81
H -3.89 1.31 1.46
N 2.08 0.52 -0.58